# Geometry, computed (gas phase, Å, at the energy minimum)

## O=C(O)CCSSCOC(F)(F)F, C5H7F3O3S2

20
O=C(O)CCSSCOC(F)(F)F
S 1.441 0.844 -0.532
C 0.231 -1.452 -1.533
H 1.195 -1.861 -4.540
C -0.679 2.104 1.144
H -1.482 2.839 1.195
O -1.106 0.872 1.751
C 1.178 -1.624 -2.690
O 2.376 -1.698 -2.605
F -0.335 1.353 3.786
F -1.770 -0.226 3.483
H -0.177 -2.441 -1.308
S -0.341 1.825 -0.588
H 0.303 -0.953 0.570
C -1.388 0.964 3.060
F -2.369 1.838 3.309
C 0.930 -0.887 -0.315
O 0.522 -1.721 -3.862
H 0.216 2.468 1.643
H 1.866 -1.415 -0.133
H -0.608 -0.829 -1.837

Rotational constants (GHz): 1.276, 0.253, 0.240

## C#CC[C@@H]1CC[C@H](C=C)C1=O, C10H12O

23
C#CC[C@@H]1CC[C@H](C=C)C1=O
C -0.643 0.235 3.087
H -0.513 1.990 -1.469
H 1.374 -0.001 2.546
C 0.276 0.676 0.832
C -0.080 -1.880 -2.376
C 1.407 0.357 -0.139
C -0.989 0.482 -0.002
C 0.382 -0.138 2.116
H 0.382 1.740 1.076
H -1.270 -0.573 0.009
H 0.283 -1.199 1.875
H 1.951 -1.489 -2.077
C -0.557 0.901 -1.413
H -1.106 -1.541 -2.346
C -1.504 0.562 3.865
H -2.255 0.841 4.561
H -1.832 1.057 0.375
H 0.092 -2.898 -2.694
H -1.242 0.566 -2.189
H 1.501 0.947 -2.196
O 2.549 0.126 0.171
C 0.942 -1.094 -2.044
C 0.853 0.333 -1.568

Rotational constants (GHz): 1.958, 0.697, 0.620

## COC(=O)[C@@]12CC[C@@H](Cl)S[C@@H]1[C@@H]1NCC[C@@H]1[C@H]2C[N+](=O)[O-], C13H19ClN2O4S

40
COC(=O)[C@@]12CC[C@@H](Cl)S[C@@H]1[C@@H]1NCC[C@@H]1[C@H]2C[N+](=O)[O-]
H 1.283 -0.458 1.363
H -2.394 1.668 3.251
C 0.592 1.924 -1.809
C -1.433 0.037 -0.483
O 2.658 -2.369 0.992
H -1.887 -0.930 -0.711
O -0.287 -1.991 -2.003
C 0.895 1.117 -0.551
C -0.421 0.874 2.858
Cl -1.167 3.417 -3.239
H -1.013 3.064 -0.933
H 0.235 -2.644 2.076
H 2.042 -3.063 -2.462
H 1.620 -1.934 -3.767
H -1.305 -1.055 2.408
O 1.588 -3.889 -0.124
C 0.325 -2.312 1.043
H 1.954 0.869 -0.519
H 0.548 1.288 2.582
H -0.355 0.517 3.884
H 0.667 1.732 0.320
C 0.469 -1.177 -1.534
H 0.751 1.329 -2.710
S -2.039 1.075 -1.835
N 1.634 -2.897 0.588
C 0.089 -0.184 -0.440
C 0.317 -0.792 0.983
H 1.260 2.785 -1.857
N -1.731 1.863 1.226
C -1.501 1.932 2.668
O 1.759 -1.092 -1.874
H -0.440 -2.785 0.433
H -1.181 2.930 2.963
H -2.871 0.074 1.126
H 3.239 -1.854 -3.010
C 2.187 -2.058 -2.849
C -0.834 2.427 -1.793
C -0.830 -0.235 1.868
C -1.856 0.436 0.927
H -2.565 2.362 0.944

Rotational constants (GHz): 0.382, 0.232, 0.170

## COC(=O)[C@@]12CC[C@@H](Cl)S[C@@H]1[C@@H]1NCC[C@H]1[C@H]2C[N+](=O)[O-], C13H19ClN2O4S

40
COC(=O)[C@@]12CC[C@@H](Cl)S[C@@H]1[C@@H]1NCC[C@H]1[C@H]2C[N+](=O)[O-]
H 1.694 -2.636 2.333
C 0.804 -3.783 0.840
H 1.272 0.649 -2.077
H 2.191 3.037 -1.549
C 0.677 -1.446 0.991
H -2.483 4.068 0.012
C -0.666 -0.650 -0.823
H 1.330 0.534 1.645
H 0.070 1.922 -1.902
H 1.026 -1.922 -1.020
H -1.609 3.757 1.541
C 1.907 2.280 -0.819
C 1.250 -0.060 0.738
H 0.399 -4.385 1.655
Cl 3.973 2.425 0.946
H -2.544 -1.688 -0.740
C 0.831 1.354 -1.371
C 3.169 1.520 -0.396
O -2.780 0.594 -2.172
C 0.176 0.566 -0.236
C -0.330 -3.269 -0.086
H -0.445 -3.890 -0.972
C -0.722 1.455 0.621
H -2.270 -0.666 0.689
O -3.860 0.786 -0.304
H -0.674 -0.561 -1.908
C -2.140 3.310 0.705
O -1.245 2.480 -0.055
N 1.515 -2.574 1.342
H -2.973 2.718 1.072
H 1.516 2.817 0.047
C 0.153 -1.855 -0.366
O -0.974 1.231 1.781
H 3.905 1.510 -1.194
H 1.506 -4.405 0.284
H -0.172 -1.306 1.678
H -1.280 -3.261 0.452
S 2.899 -0.209 0.007
C -2.115 -0.753 -0.382
N -2.981 0.307 -1.005

Rotational constants (GHz): 0.345, 0.246, 0.170

## Cc1ccc([C@@H](O)[C@@H](O)C=O)cc1, C10H12O3

25
Cc1ccc([C@@H](O)[C@@H](O)C=O)cc1
H 2.064 -0.127 -1.699
C 0.262 -0.235 -0.562
C 1.034 2.565 0.174
C -2.027 -0.720 0.025
C 2.004 1.579 -0.436
H 2.489 1.043 0.391
H 1.733 -1.392 0.497
C -0.254 -1.894 1.119
C 1.291 0.554 -1.328
H -3.083 -0.533 -0.116
H 0.086 -2.631 1.836
C -2.627 -2.463 1.747
H 0.203 2.157 0.764
O 0.676 1.227 -2.403
H -3.569 -1.924 1.834
C -1.100 -0.007 -0.729
H -2.835 -3.416 1.261
H -1.429 0.724 -1.453
H -2.261 -2.677 2.750
O 2.948 2.266 -1.215
C 0.676 -1.190 0.366
C -1.622 -1.671 0.960
O 1.188 3.755 0.027
H 1.351 1.805 -2.774
H 2.801 3.206 -1.037

Rotational constants (GHz): 1.774, 0.418, 0.410

## Cc1nc[nH]c1CCCc1cccc(CCO)c1, C15H20N2O

38
Cc1nc[nH]c1CCCc1cccc(CCO)c1
H 0.271 -4.166 1.756
C -0.947 1.781 -0.859
H 1.532 -4.362 -0.268
C -0.527 1.890 1.636
N -0.245 2.756 -2.773
H -1.724 4.306 -0.141
C -1.470 1.468 0.505
C 1.148 -1.108 0.605
C 0.716 -0.311 1.661
C -0.788 2.971 -1.524
H 0.584 -4.039 -2.448
H -0.367 2.968 1.586
H 1.445 1.551 2.419
C 0.833 1.189 1.590
C -0.018 -2.312 2.803
C 0.989 -2.495 0.616
H -0.231 4.927 -0.849
C 0.399 -3.091 1.728
H -1.699 4.873 -1.814
C 1.387 -3.324 -0.573
H 1.348 1.465 0.668
C 0.340 -3.300 -1.681
C 0.135 -0.933 2.769
H 0.992 -1.833 -2.785
H -0.453 -0.181 -1.586
H -2.430 1.968 0.644
H -0.640 -3.544 -1.274
N -0.485 0.818 -1.730
H 0.307 0.927 -3.710
H 1.614 -0.634 -0.251
H -0.198 -0.334 3.607
H -1.666 0.396 0.577
H -1.013 1.684 2.592
H -0.464 -2.784 3.668
C -1.129 4.343 -1.053
O 0.199 -2.012 -2.275
C -0.082 1.456 -2.856
H 2.339 -2.975 -0.981

Rotational constants (GHz): 0.628, 0.305, 0.221